Conformers, calculated (gas phase, atoms numbered as in the SMILES, hydrogens last, ±0.1 kcal/mol)

**COC(=O)CC(C)(C)[C@H]1N[C@H](S(C)(=O)=O)[C@@H](Cl)[C@@H](Br)S1**

conformer,shape,relative energy (kcal/mol)
1,C1-O2-C3-O4 0°; O2-C3-C5-C6 -172°; C3-C5-C6-C7 59°; C5-C6-C9-N10 65°; N10-C11-S12-C13 59°,0.00
2,C1-O2-C3-O4 4°; O2-C3-C5-C6 70°; C3-C5-C6-C7 160°; C5-C6-C9-N10 55°; N10-C11-S12-C13 76°; C6 on C9 equatorial; S12 on C11 axial; Cl17 on C16 axial; Br19 on C18 equatorial,0.44
3,C1-O2-C3-O4 1°; O2-C3-C5-C6 -174°; C3-C5-C6-C7 63°; C5-C6-C9-N10 68°; N10-C11-S12-C13 168°,0.81
4,C1-O2-C3-O4 -4°; O2-C3-C5-C6 -131°; C3-C5-C6-C7 -64°; C5-C6-C9-N10 -59°; N10-C11-S12-C13 154°,1.01

**COC(=O)CC(C)(C)[C@H]1N[C@@H](S(C)(=O)=O)[C@@H](Cl)[C@H](Br)S1**

conformer,shape,relative energy (kcal/mol)
1,C1-O2-C3-O4 1°; O2-C3-C5-C6 106°; C3-C5-C6-C7 72°; C5-C6-C9-N10 -178°; N10-C11-S12-C13 -73°; C6 on C9 equatorial; S12 on C11 equatorial; Cl17 on C16 axial; Br19 on C18 axial,0.00
2,C1-O2-C3-O4 -2°; O2-C3-C5-C6 162°; C3-C5-C6-C7 -54°; C5-C6-C9-N10 -178°; N10-C11-S12-C13 -72°; C6 on C9 equatorial; S12 on C11 equatorial; Cl17 on C16 axial; Br19 on C18 axial,0.37
3,C1-O2-C3-O4 -4°; O2-C3-C5-C6 -128°; C3-C5-C6-C7 -56°; C5-C6-C9-N10 169°; N10-C11-S12-C13 -72°; C6 on C9 equatorial; S12 on C11 equatorial; Cl17 on C16 axial; Br19 on C18 axial,1.40
4,C1-O2-C3-O4 -2°; O2-C3-C5-C6 -125°; C3-C5-C6-C7 176°; C5-C6-C9-N10 -66°; N10-C11-S12-C13 50°; C6 on C9 equatorial; S12 on C11 equatorial; Cl17 on C16 axial; Br19 on C18 axial,1.68
5,C1-O2-C3-O4 1°; O2-C3-C5-C6 -174°; C3-C5-C6-C7 57°; C5-C6-C9-N10 -61°; N10-C11-S12-C13 58°; C6 on C9 equatorial; S12 on C11 equatorial; Cl17 on C16 axial; Br19 on C18 axial,2.99

**COC(=O)CC(C)(C)N(C(=O)[C@H](B(O)O)C(N)=O)c1cnc[nH]1**

conformer,shape,relative energy (kcal/mol)
1,C1-O2-C3-O4 1°; O2-C3-C5-C6 110°; C3-C5-C6-C7 71°; C5-C6-N9-C10 172°; C6-N9-C10-O11 5°; hydrogen bond N17-H···O15 1.97 Å; hydrogen bond N23-H···O18 1.88 Å,0.00
2,C1-O2-C3-O4 6°; O2-C3-C5-C6 167°; C3-C5-C6-C7 -175°; C5-C6-N9-C10 -60°; C6-N9-C10-O11 -170°; hydrogen bond O14-H···O11 1.76 Å; hydrogen bond N17-H···O15 2.22 Å,1.31
3,C1-O2-C3-O4 0°; O2-C3-C5-C6 -113°; C3-C5-C6-C7 -74°; C5-C6-N9-C10 55°; C6-N9-C10-O11 -3°; hydrogen bond N17-H···O11 1.98 Å,1.50
4,C1-O2-C3-O4 -1°; O2-C3-C5-C6 -99°; C3-C5-C6-C7 55°; C5-C6-N9-C10 174°; C6-N9-C10-O11 -1°; hydrogen bond N17-H···O11 1.98 Å,2.88

**COC(=O)CC(C)(C)Nc1ccnc(C#CCN2CCCC2)c1**

conformer,shape,relative energy (kcal/mol)
1,C1-O2-C3-O4 1°; O2-C3-C5-C6 174°; C3-C5-C6-C7 67°; C5-C6-N9-C10 -43°; C6-N9-C10-C11 -32°,0.00
2,C1-O2-C3-O4 3°; O2-C3-C5-C6 141°; C3-C5-C6-C7 76°; C5-C6-N9-C10 -37°; C6-N9-C10-C11 -41°,0.13
3,C1-O2-C3-O4 -2°; O2-C3-C5-C6 -141°; C3-C5-C6-C7 165°; C5-C6-N9-C10 38°; C6-N9-C10-C11 38°,0.94
4,C1-O2-C3-O4 -1°; O2-C3-C5-C6 68°; C3-C5-C6-C7 49°; C5-C6-N9-C10 -48°; C6-N9-C10-C11 157°,1.20
5,C1-O2-C3-O4 2°; O2-C3-C5-C6 -160°; C3-C5-C6-C7 52°; C5-C6-N9-C10 -68°; C6-N9-C10-C11 6°,1.93

**COC(=O)CC(C)(C)c1cc(C(=O)OC)co1**

conformer,shape,relative energy (kcal/mol)
1,C1-O2-C3-O4 -4°; O2-C3-C5-C6 -97°; C3-C5-C6-C7 -67°; C5-C6-C9-C10 -110°; C10-C11-C12-O13 1°,0.00
2,C1-O2-C3-O4 -3°; O2-C3-C5-C6 -95°; C3-C5-C6-C7 -65°; C5-C6-C9-C10 -113°; C10-C11-C12-O13 0°,0.01
3,C1-O2-C3-O4 0°; O2-C3-C5-C6 -178°; C3-C5-C6-C7 61°; C5-C6-C9-C10 -120°; C10-C11-C12-O13 0°,0.94
4,C1-O2-C3-O4 -1°; O2-C3-C5-C6 -103°; C3-C5-C6-C7 55°; C5-C6-C9-C10 -120°; C10-C11-C12-O13 0°,0.96

**COC(=O)CC(C)(C)c1ccnnc1C#Cc1nccn1C(N)=O**

conformer,shape,relative energy (kcal/mol)
1,C1-O2-C3-O4 -1°; O2-C3-C5-C6 173°; C3-C5-C6-C7 177°; C5-C6-C9-C10 -125°; C20-N21-C22-N23 -179°,0.00
2,C1-O2-C3-O4 1°; O2-C3-C5-C6 103°; C3-C5-C6-C7 -172°; C5-C6-C9-C10 119°; C20-N21-C22-N23 180°,0.37
3,C1-O2-C3-O4 -2°; O2-C3-C5-C6 174°; C3-C5-C6-C7 61°; C5-C6-C9-C10 119°; C20-N21-C22-N23 179°,1.85
4,C1-O2-C3-O4 0°; O2-C3-C5-C6 -175°; C3-C5-C6-C7 -62°; C5-C6-C9-C10 1°; C20-N21-C22-N23 179°,3.28